## Calculated conformers of C[C@@](C(=O)CCO)(/C(=N\O)c1cccnc1B(O)O)c1nccs1 (gas phase, atoms numbered as in the SMILES, hydrogens last, machine-learned potential, ±0.4 kJ/mol)

| conformer | shape | energy above the lowest (kJ/mol) |
| --- | --- | --- |
| 1 | C1-C2-C3-O4 -102°; C2-C3-C5-C6 126°; C3-C5-C6-O7 -174°; C5-C6-O7-H32 77°; C1-C2-C8-N9 -172°; hydrogen bond O7-H···O18 2.16 Å; hydrogen bond O18-H···N9 1.95 Å; hydrogen bond O19-H···N15 2.17 Å | 0.0 |
| 2 | C1-C2-C3-O4 62°; C2-C3-C5-C6 -175°; C3-C5-C6-O7 -66°; C5-C6-O7-H32 68°; C1-C2-C8-N9 -155°; hydrogen bond O7-H···O4 2.18 Å; hydrogen bond O18-H···O4 1.93 Å; hydrogen bond O19-H···N15 2.08 Å | 2.4 |
| 3 | C1-C2-C3-O4 176°; C2-C3-C5-C6 177°; C3-C5-C6-O7 -179°; C5-C6-O7-H32 -178°; C1-C2-C8-N9 -72°; hydrogen bond O19-H···N15 2.09 Å | 17.1 |
| 4 | C1-C2-C3-O4 43°; C2-C3-C5-C6 -172°; C3-C5-C6-O7 179°; C5-C6-O7-H32 177°; C1-C2-C8-N9 62°; hydrogen bond O18-H···N15 2.18 Å; hydrogen bond O19-H···N9 2.22 Å | 20.6 |
| 5 | C1-C2-C3-O4 50°; C2-C3-C5-C6 96°; C3-C5-C6-O7 179°; C5-C6-O7-H32 -66°; C1-C2-C8-N9 -156°; hydrogen bond O18-H···N15 2.13 Å | 23.5 |